# Enthalpies of isomers of C10H16O2, computed (isolated molecules, 298.15 K, ±0.9 kJ/mol)

isomer: enthalpy above the lowest of these (kJ/mol)
C=CC[C@H]1CC[C@H](CCO)C1=O: 0
C=CC[C@H]1CC[C@@H](CCO)C1=O: 4